Bonds broken and formed (calculated, isolated molecules, 298.15 K, bond dissociation enthalpies in kcal/mol, ±0.6 kcal/mol)

O=CC(F)(F)c1cnnc(Cl)n1 + hydrogen chloride, Cl -> O=CCl + FC(F)c1cnnc(Cl)n1
Broken: C-C in O=CC(F)(F)c1cnnc(Cl)n1 70.3, Cl-H in hydrogen chloride, Cl 103.0
Formed: C-Cl in O=CCl 82.9, C-H in FC(F)c1cnnc(Cl)n1 92.5
ΔH = 173.3 - 175.4 = -2.1 kcal/mol